# Bond dissociation enthalpies of CN(Cc1ccc(F)cc1)C(=O)Cc1ccco1 (computed, gas phase, 298.15 K, ±3 kJ/mol)

bond,radicals formed,bond dissociation enthalpy (kJ/mol)
C-N,[CH3] + O=C(Cc1ccco1)[N]Cc1ccc(F)cc1,372.9
C-N,C[N]C(=O)Cc1ccco1 + [CH2]c1ccc(F)cc1,332.1
C-C,[CH2]N(C)C(=O)Cc1ccco1 + Fc1cc[c]cc1,410.4
C-F,CN(Cc1cc[c]cc1)C(=O)Cc1ccco1 + [F],529.5
C-N,C[N]Cc1ccc(F)cc1 + O=[C]Cc1ccco1,390.7
C-C,CN([C]=O)Cc1ccc(F)cc1 + [CH2]c1ccco1,294.4
C-C,[CH2]C(=O)N(C)Cc1ccc(F)cc1 + [c]1ccco1,455.8
C-H,[CH2]N(Cc1ccc(F)cc1)C(=O)Cc1ccco1 + [H],393.0
C-H,CN([CH]c1ccc(F)cc1)C(=O)Cc1ccco1 + [H],361.3
C-H,CN(Cc1[c]cc(F)cc1)C(=O)Cc1ccco1 + [H],471.1
C-H,CN(Cc1c[c]c(F)cc1)C(=O)Cc1ccco1 + [H],481.4
C-H,CN(Cc1ccc(F)cc1)C(=O)[CH]c1ccco1 + [H],339.8
C-H,CN(Cc1ccc(F)cc1)C(=O)Cc1[c]cco1 + [H],505.0
C-H,CN(Cc1ccc(F)cc1)C(=O)Cc1c[c]co1 + [H],501.9
C-H,CN(Cc1ccc(F)cc1)C(=O)Cc1cc[c]o1 + [H],501.8